Bond dissociation enthalpies, computed (isolated molecules, 298.15 K, some bonds left out, ±0.02 eV):

CN(C)COC(=O)C(N)C=O

| bond | radicals formed | bond dissociation enthalpy (eV) |
| --- | --- | --- |
| N-H | CN(C)COC(=O)C([NH])C=O + [H] (hydrogen atom) | 4.538 |
| C-O | CN(C)C[O] + NC([C]=O)C=O | 4.383 |
| C-H | CN(C)[CH]OC(=O)C(N)C=O + [H] (hydrogen atom) | 4.263 |
| C-H | [CH2]N(C)COC(=O)C(N)C=O + [H] (hydrogen atom) | 4.071 |
| C-H | CN(C)COC(=O)C(N)[C]=O + [H] (hydrogen atom) | 3.921 |
| C-N | C[N]C + [CH2]OC(=O)C(N)C=O | 3.692 |
| C-N | [CH3] (methyl radical) + C[N]COC(=O)C(N)C=O | 3.594 |
| C-N | CN(C)COC(=O)[CH]C=O + [NH2] (amino radical) | 3.408 |
| C-H | CN(C)COC(=O)[C](N)C=O + [H] (hydrogen atom) | 3.000 |
| C-C | CN(C)CO[C]=O + N[CH]C=O | 2.856 |
| C-C | CN(C)COC(=O)[CH]N + [CH]=O (formyl radical) | 2.795 |

CN(C)COC(=O)C(N)Cc1ccccc1

| bond | radicals formed | bond dissociation enthalpy (eV) |
| --- | --- | --- |
| C-H | CN(C)COC(=O)C(N)Cc1[c]cccc1 + [H] (hydrogen atom) | 4.905 |
| C-H | CN(C)COC(=O)C(N)Cc1cc[c]cc1 + [H] (hydrogen atom) | 4.895 |
| C-H | CN(C)COC(=O)C(N)Cc1c[c]ccc1 + [H] (hydrogen atom) | 4.878 |
| C-C | [CH2]C(N)C(=O)OCN(C)C + [c]1ccccc1 (phenyl radical) | 4.550 |
| N-H | CN(C)COC(=O)C([NH])Cc1ccccc1 + [H] (hydrogen atom) | 4.381 |
| C-O | CN(C)C[O] + NC([C]=O)Cc1ccccc1 | 4.337 |
| C-H | [CH2]N(C)COC(=O)C(N)Cc1ccccc1 + [H] (hydrogen atom) | 4.186 |
| C-H | CN(C)[CH]OC(=O)C(N)Cc1ccccc1 + [H] (hydrogen atom) | 4.168 |
| C-H | CN(C)COC(=O)C(N)[CH]c1ccccc1 + [H] (hydrogen atom) | 3.961 |
| C-C | CN(C)CO[C]=O + N[CH]Cc1ccccc1 | 3.703 |
| C-N | C[N]C + [CH2]OC(=O)C(N)Cc1ccccc1 | 3.696 |
| C-N | CN(C)COC(=O)[CH]Cc1ccccc1 + [NH2] (amino radical) | 3.686 |
| C-H | CN(C)COC(=O)[C](N)Cc1ccccc1 + [H] (hydrogen atom) | 3.606 |
| C-N | [CH3] (methyl radical) + C[N]COC(=O)C(N)Cc1ccccc1 | 3.579 |
| C-C | CN(C)COC(=O)[CH]N + [CH2]c1ccccc1 (benzyl radical) | 2.642 |

CN(C)COC(=O)C(N)N

| bond | radicals formed | bond dissociation enthalpy (eV) |
| --- | --- | --- |
| N-H | CN(C)COC(=O)C([NH])N + [H] (hydrogen atom) | 4.413 |
| C-O | CN(C)C[O] + NC(N)[C]=O | 4.309 |
| C-H | CN(C)[CH]OC(=O)C(N)N + [H] (hydrogen atom) | 4.216 |
| C-H | [CH2]N(C)COC(=O)C(N)N + [H] (hydrogen atom) | 4.086 |
| C-N | C[N]C + [CH2]OC(=O)C(N)N | 3.652 |
| C-C | CN(C)CO[C]=O + N[CH]N | 3.618 |
| C-N | [CH3] (methyl radical) + C[N]COC(=O)C(N)N | 3.530 |
| C-H | CN(C)COC(=O)[C](N)N + [H] (hydrogen atom) | 3.292 |
| C-N | CN(C)COC(=O)[CH]N + [NH2] (amino radical) | 3.040 |

CN(C)COC(=O)C(N)O

| bond | radicals formed | bond dissociation enthalpy (eV) |
| --- | --- | --- |
| O-H | CN(C)COC(=O)C(N)[O] + [H] (hydrogen atom) | 4.688 |
| N-H | CN(C)COC(=O)C([NH])O + [H] (hydrogen atom) | 4.434 |
| C-O | CN(C)C[O] + NC(O)[C]=O | 4.431 |
| C-H | CN(C)[CH]OC(=O)C(N)O + [H] (hydrogen atom) | 4.194 |
| C-H | [CH2]N(C)COC(=O)C(N)O + [H] (hydrogen atom) | 4.174 |
| C-C | CN(C)CO[C]=O + N[CH]O | 3.772 |
| C-N | C[N]C + [CH2]OC(=O)C(N)O | 3.687 |
| C-N | [CH3] (methyl radical) + C[N]COC(=O)C(N)O | 3.586 |
| C-O | CN(C)COC(=O)[CH]N + [OH] (hydroxyl radical) | 3.527 |
| C-H | CN(C)COC(=O)[C](N)O + [H] (hydrogen atom) | 3.439 |
| C-N | CN(C)COC(=O)[CH]O + [NH2] (amino radical) | 3.314 |

CN(C)COC(=O)C(N)c1ccccc1

| bond | radicals formed | bond dissociation enthalpy (eV) |
| --- | --- | --- |
| C-H | CN(C)COC(=O)C(N)c1cc[c]cc1 + [H] (hydrogen atom) | 4.895 |
| C-H | CN(C)COC(=O)C(N)c1[c]cccc1 + [H] (hydrogen atom) | 4.888 |
| C-H | CN(C)COC(=O)C(N)c1c[c]ccc1 + [H] (hydrogen atom) | 4.881 |
| C-O | CN(C)C[O] + NC([C]=O)c1ccccc1 | 4.381 |
| N-H | CN(C)COC(=O)C([NH])c1ccccc1 + [H] (hydrogen atom) | 4.379 |
| C-H | CN(C)[CH]OC(=O)C(N)c1ccccc1 + [H] (hydrogen atom) | 4.206 |
| C-H | [CH2]N(C)COC(=O)C(N)c1ccccc1 + [H] (hydrogen atom) | 4.096 |
| C-O | [CH2]N(C)C + NC(C([O])=O)c1ccccc1 | 3.767 |
| C-N | C[N]C + [CH2]OC(=O)C(N)c1ccccc1 | 3.687 |
| C-C | CN(C)COC(=O)[CH]N + [c]1ccccc1 (phenyl radical) | 3.646 |
| C-N | [CH3] (methyl radical) + C[N]COC(=O)C(N)c1ccccc1 | 3.600 |
| C-H | CN(C)COC(=O)[C](N)c1ccccc1 + [H] (hydrogen atom) | 3.293 |
| C-C | CN(C)CO[C]=O + N[CH]c1ccccc1 | 3.153 |
| C-N | CN(C)COC(=O)[CH]c1ccccc1 + [NH2] (amino radical) | 3.103 |

COC(=O)C(N)C(=O)OCC#N

| bond | radicals formed | bond dissociation enthalpy (eV) |
| --- | --- | --- |
| C-C | [CH2]OC(=O)C(N)C(=O)OC + [C]#N | 4.982 |
| N-H | COC(=O)C([NH])C(=O)OCC#N + [H] (hydrogen atom) | 4.493 |
| C-O | C[O] (methoxy radical) + N#CCOC(=O)C(N)[C]=O | 4.402 |
| C-H | [CH2]OC(=O)C(N)C(=O)OCC#N + [H] (hydrogen atom) | 4.355 |
| C-O | COC(=O)C(N)[C]=O + N#CC[O] | 4.322 |
| C-H | COC(=O)C(N)C(=O)O[CH]C#N + [H] (hydrogen atom) | 3.973 |
| C-O | [CH3] (methyl radical) + N#CCOC(=O)C(N)C([O])=O | 3.888 |
| C-N | COC(=O)[CH]C(=O)OCC#N + [NH2] (amino radical) | 3.589 |
| C-H | COC(=O)[C](N)C(=O)OCC#N + [H] (hydrogen atom) | 3.253 |
| C-C | COC(=O)[CH]N + N#CCO[C]=O | 3.191 |

COC(=O)C(N)C(=O)OCC(C)=O

| bond | radicals formed | bond dissociation enthalpy (eV) |
| --- | --- | --- |
| N-H | COC(=O)C([NH])C(=O)OCC(C)=O + [H] (hydrogen atom) | 4.445 |
| C-H | [CH2]OC(=O)C(N)C(=O)OCC(C)=O + [H] (hydrogen atom) | 4.355 |
| C-O | C[O] (methoxy radical) + CC(=O)COC(=O)C(N)[C]=O | 4.350 |
| C-O | COC(=O)C(N)[C]=O + CC(=O)C[O] | 4.279 |
| C-H | [CH2]C(=O)COC(=O)C(N)C(=O)OC + [H] (hydrogen atom) | 4.192 |
| C-H | COC(=O)C(N)C(=O)O[CH]C(C)=O + [H] (hydrogen atom) | 3.986 |
| C-C | COC(=O)C(N)C(=O)OC[C]=O + [CH3] (methyl radical) | 3.723 |
| C-C | [CH2]OC(=O)C(N)C(=O)OC + C[C]=O (acetyl radical) | 3.572 |
| C-N | COC(=O)[CH]C(=O)OCC(C)=O + [NH2] (amino radical) | 3.568 |
| C-H | COC(=O)[C](N)C(=O)OCC(C)=O + [H] (hydrogen atom) | 3.234 |
| C-C | COC(=O)[CH]N + CC(=O)CO[C]=O | 3.171 |
| C-C | CO[C]=O + CC(=O)COC(=O)[CH]N | 3.090 |

COC(=O)C(N)C(=O)OCC1CC1

| bond | radicals formed | bond dissociation enthalpy (eV) |
| --- | --- | --- |
| C-H | COC(=O)C(N)C(=O)OCC1[CH]C1 + [H] (hydrogen atom) | 4.730 |
| C-H | COC(=O)C(N)C(=O)OC[C]1CC1 + [H] (hydrogen atom) | 4.660 |
| N-H | COC(=O)C([NH])C(=O)OCC1CC1 + [H] (hydrogen atom) | 4.472 |
| C-H | [CH2]OC(=O)C(N)C(=O)OCC1CC1 + [H] (hydrogen atom) | 4.337 |
| C-C | [CH2]OC(=O)C(N)C(=O)OC + [CH]1CC1 | 4.328 |
| C-O | C[O] (methoxy radical) + NC([C]=O)C(=O)OCC1CC1 | 4.319 |
| C-O | COC(=O)C(N)[C]=O + [O]CC1CC1 | 4.318 |
| C-H | COC(=O)C(N)C(=O)O[CH]C1CC1 + [H] (hydrogen atom) | 4.195 |
| C-N | COC(=O)[CH]C(=O)OCC1CC1 + [NH2] (amino radical) | 3.585 |
| C-H | COC(=O)[C](N)C(=O)OCC1CC1 + [H] (hydrogen atom) | 3.237 |
| C-C | CO[C]=O + N[CH]C(=O)OCC1CC1 | 3.122 |
| C-C | COC(=O)[CH]N + O=[C]OCC1CC1 | 3.093 |